## Conformers of FC(F)[C@@]1(Cl)NCC[C@H]1CNc1ccc2cnnnc2c1, calculated (gas phase, atoms numbered as in the SMILES, hydrogens last, ±0.1 kcal/mol)

conformer	shape	ΔE (kcal/mol)
1	F1-C2-C4-Cl5 -61°; C8-C9-C10-N11 55°; C9-C10-N11-C12 175°; C10-N11-C12-C13 15°; hydrogen bond N11-H···N6 2.13 Å	0.00
2	F1-C2-C4-Cl5 173°; C8-C9-C10-N11 -177°; C9-C10-N11-C12 176°; C10-N11-C12-C13 -169°	0.84
3	F1-C2-C4-Cl5 175°; C8-C9-C10-N11 -174°; C9-C10-N11-C12 -168°; C10-N11-C12-C13 36°	2.31
4	F1-C2-C4-Cl5 178°; C8-C9-C10-N11 -68°; C9-C10-N11-C12 173°; C10-N11-C12-C13 -169°	2.72
5	F1-C2-C4-Cl5 55°; C8-C9-C10-N11 -162°; C9-C10-N11-C12 62°; C10-N11-C12-C13 25°	3.35